Relaxed molecules, calculated positions (nm). Atoms in the order of the SMILES, hydrogens last

atom x y z
C1 0.0026 -0.0300 0.2491
C2 -0.0102 -0.0578 0.0997
C3 -0.1491 -0.1120 0.0677
C4 0.0234 0.0711 0.0248
C5 0.0333 0.0659 -0.1282
N6 0.0942 0.1846 -0.1768
C7 -0.0962 0.0483 -0.1954
N8 -0.1982 0.0433 -0.2493
N9 0.1190 -0.0605 -0.1607
O10 0.2389 -0.0472 -0.1440
O11 0.0617 -0.1625 -0.1938
H12 -0.0698 0.0456 0.2804
H13 -0.0167 -0.1204 0.3066
H14 0.1022 0.0059 0.2748
H15 0.0639 -0.1337 0.0733
H16 -0.1712 -0.1971 0.1322
H17 -0.1581 -0.1455 -0.0353
H18 -0.2251 -0.0358 0.0856
H19 -0.0502 0.1484 0.0476
H20 0.1205 0.1077 0.0586
H21 0.0975 0.1877 -0.2777
H22 0.1877 0.1937 -0.1395

SMILES: CC(C)C[C@](N)(C#N)[N+](=O)[O-]

atom x y z
O1 0.0558 -0.1755 -0.0203
C2 0.0434 -0.0651 -0.0663
C3 -0.0358 -0.0382 -0.1932
O4 -0.1731 -0.0477 -0.1543
C5 -0.2608 -0.0203 -0.2523
F6 -0.2477 0.1045 -0.2985
F7 -0.2466 -0.1017 -0.3573
F8 -0.3823 -0.0346 -0.2038
S9 0.1108 0.0823 0.0038
C10 0.1858 0.0164 0.1537
B11 0.1167 0.0671 0.2878
O12 0.1775 0.0500 0.4082
O13 -0.0047 0.1266 0.2901
H14 -0.0148 0.0610 -0.2329
H15 -0.0118 -0.1151 -0.2664
H16 0.2923 0.0393 0.1505
H17 0.1755 -0.0923 0.1458
H18 0.2628 0.0070 0.4027
H19 -0.0427 0.1363 0.2025

SMILES: O=C(COC(F)(F)F)SCB(O)O